Conformers of CC[C@@H]1CC[C@@H](C2CC2)C1=O, computed (isolated molecules, atoms numbered as in the SMILES, hydrogens last, ±0.1 kcal/mol)

conformer: shape | ΔE (kcal/mol)
1: C1-C2-C3-C4 -65°; C5-C6-C7-C8 -155° | 0.00
2: C1-C2-C3-C4 -66°; C5-C6-C7-C8 88° | 0.24
3: C1-C2-C3-C4 -65°; C5-C6-C7-C8 -32° | 0.26
4: C1-C2-C3-C4 59°; C5-C6-C7-C8 -156° | 0.40
5: C1-C2-C3-C4 59°; C5-C6-C7-C8 89° | 0.65